Isomers, calculated (gas phase, 298.15 K)

C6H12N2S (±0.19 kcal/mol):

isomer: enthalpy above the lowest of these (kcal/mol)
C1C[C@@H]2CSCN[C@@H]2N1: 0.7
C1C[C@@H]2CSCN[C@H]2N1: 0.0

C8H17N (±0.4 kcal/mol):

NCC1CCCCCC1: 1.2
CC(C)[C@@]1(C)CCCN1: 0.0

C10H14FN3O3 (±0.7 kcal/mol):

CN[C@H]1C[C@@H](C(=O)NCOc2cc(F)on2)C1: 44.4
CO/C=C(/C=C/C(N)=O)N(C=O)[C@@]1(F)N[C@H]1C: 26.1
O=C(O[C@@H]1NCCCCCO1)c1nc[nH]c1F: 0.0

C4H9NO4S2 (±0.2 kcal/mol):

C[S@@](=O)C/C(=N/O)S(C)(=O)=O: 3.5
C[S@@](=O)C/C(=N\O)S(C)(=O)=O: 0.0

C8H15ClO (±0.2 kcal/mol):

CC[C@@]1(O)C[C@@H](Cl)C[C@H]1C: 1.1
CC[C@@]1(O)C[C@H](Cl)C[C@H]1C: 0.7
CC[C@@]1(O)C[C@@H](Cl)C[C@@H]1C: 0.1
CC[C@@]1(O)C[C@H](Cl)C[C@@H]1C: 0.0

C7H4N2O (±0.5 kcal/mol):

C#Cc1nnccc1C=O: 2.6
C#Cc1ccnnc1C=O: 1.8
C#Cc1ccc(C=O)nn1: 0.0

C7H11ClO2S (±0.2 kcal/mol):

C=CO[C@@H](/C=C\[S@](C)=O)CCl: 2.3
C=CO[C@@H](/C=C\[S@@](C)=O)CCl: 2.3
C=CO[C@@H](/C=C/[S@@](C)=O)CCl: 0.7
C=CO[C@@H](/C=C/[S@](C)=O)CCl: 0.0

C19H28N4O (±0.3 kcal/mol):

O=C(N[C@@H]1CCC[C@H]2CCNC[C@H]21)c1cc2c(nn1)CCCCC2: 7.2
O=C(N[C@@H]1CCC[C@@H]2CCNC[C@@H]21)c1cc2c(nn1)CCCCC2: 6.9
O=C(N[C@@H]1CCC[C@H]2CCNC[C@@H]21)c1cc2c(nn1)CCCCC2: 4.6
O=C(N[C@@H]1CCC[C@@H]2CCNC[C@H]21)c1cc2c(nn1)CCCCC2: 0.0